# Conformers (calculated, isolated molecules, atoms numbered as in the SMILES, hydrogens last, ±0.4 kJ/mol)

## C1C[C@H]2NCS[C@@H]2N1

| conformer | shape | ΔE (kJ/mol) |
| --- | --- | --- |
| 1 | differs in other angles | 0.00 |
| 2 | differs in other angles | 10.54 |

## CC#C[C@H]1CC[C@H](OC)CS[C@H]1/C=C(/C(=O)O)c1cnnn1C

| conformer | shape | ΔE (kJ/mol) |
| --- | --- | --- |
| 1 | C6-C7-O8-C9 161°; S11-C12-C13-C14 -116°; C13-C14-C15-O16 4°; C14-C15-O17-H40 -179°; C13-C14-C18-C19 -74° | 0.00 |
| 2 | C6-C7-O8-C9 154°; S11-C12-C13-C14 -109°; C13-C14-C15-O16 -179°; C14-C15-O17-H40 180°; C13-C14-C18-C19 -58° | 0.92 |
| 3 | C6-C7-O8-C9 157°; S11-C12-C13-C14 -94°; C13-C14-C15-O16 1°; C14-C15-O17-H40 -179°; C13-C14-C18-C19 -75° | 1.85 |
| 4 | C6-C7-O8-C9 65°; S11-C12-C13-C14 -97°; C13-C14-C15-O16 -2°; C14-C15-O17-H40 179°; C13-C14-C18-C19 69° | 2.46 |
| 5 | C6-C7-O8-C9 70°; S11-C12-C13-C14 -110°; C13-C14-C15-O16 -179°; C14-C15-O17-H40 180°; C13-C14-C18-C19 -59° | 2.59 |

## CC#C[C@H]1CC[C@H](OC)CS[C@@H]1/C=C(\C(=O)O)c1cnnn1C

| conformer | shape | ΔE (kJ/mol) |
| --- | --- | --- |
| 1 | C6-C7-O8-C9 62°; S11-C12-C13-C14 103°; C13-C14-C15-O16 168°; C14-C15-O17-H40 -180°; C13-C14-C18-C19 -51° | 0.00 |
| 2 | C6-C7-O8-C9 62°; S11-C12-C13-C14 93°; C13-C14-C15-O16 176°; C14-C15-O17-H40 -180°; C13-C14-C18-C19 -54° | 0.47 |
| 3 | C6-C7-O8-C9 157°; S11-C12-C13-C14 120°; C13-C14-C15-O16 157°; C14-C15-O17-H40 180°; C13-C14-C18-C19 -45° | 1.00 |
| 4 | C6-C7-O8-C9 71°; S11-C12-C13-C14 95°; C13-C14-C15-O16 -18°; C14-C15-O17-H40 -180°; C13-C14-C18-C19 -53° | 1.46 |
| 5 | C6-C7-O8-C9 -66°; S11-C12-C13-C14 115°; C13-C14-C15-O16 -25°; C14-C15-O17-H40 -179°; C13-C14-C18-C19 -50° | 9.87 |

## CC#C[C@H]1CC[C@@H](OC)CS[C@H]1/C=C(/C(=O)O)c1cnnn1C

| conformer | shape | ΔE (kJ/mol) |
| --- | --- | --- |
| 1 | C6-C7-O8-C9 -168°; S11-C12-C13-C14 -126°; C13-C14-C15-O16 176°; C14-C15-O17-H40 180°; C13-C14-C18-C19 62° | 0.00 |
| 2 | C6-C7-O8-C9 -63°; S11-C12-C13-C14 -88°; C13-C14-C15-O16 -167°; C14-C15-O17-H40 -179°; C13-C14-C18-C19 -75° | 0.83 |
| 3 | C6-C7-O8-C9 -158°; S11-C12-C13-C14 -102°; C13-C14-C15-O16 -177°; C14-C15-O17-H40 -179°; C13-C14-C18-C19 53° | 1.11 |
| 4 | C6-C7-O8-C9 -165°; S11-C12-C13-C14 -120°; C13-C14-C15-O16 -175°; C14-C15-O17-H40 -180°; C13-C14-C18-C19 -63° | 3.19 |
| 5 | C6-C7-O8-C9 -158°; S11-C12-C13-C14 -100°; C13-C14-C15-O16 8°; C14-C15-O17-H40 -180°; C13-C14-C18-C19 -81° | 3.66 |

## CCC[C@H](O)CCC(F)(F)F

| conformer | shape | ΔE (kJ/mol) |
| --- | --- | --- |
| 1 | C1-C2-C3-C4 -178°; C2-C3-C4-O5 -64°; C3-C4-O5-H20 59°; C3-C4-C6-C7 -179°; C4-C6-C7-C8 177° | 0.00 |
| 2 | C1-C2-C3-C4 -61°; C2-C3-C4-O5 -59°; C3-C4-O5-H20 59°; C3-C4-C6-C7 -179°; C4-C6-C7-C8 177° | 2.01 |
| 3 | C1-C2-C3-C4 59°; C2-C3-C4-O5 179°; C3-C4-O5-H20 53°; C3-C4-C6-C7 177°; C4-C6-C7-C8 177° | 3.97 |
| 4 | C1-C2-C3-C4 -178°; C2-C3-C4-O5 -59°; C3-C4-O5-H20 179°; C3-C4-C6-C7 -65°; C4-C6-C7-C8 -173° | 6.05 |
| 5 | C1-C2-C3-C4 69°; C2-C3-C4-O5 -70°; C3-C4-O5-H20 -50°; C3-C4-C6-C7 -180°; C4-C6-C7-C8 -178° | 8.54 |

## CC(=O)CNc1cccc(C(N)=O)c1

| conformer | shape | ΔE (kJ/mol) |
| --- | --- | --- |
| 1 | C1-C2-C4-N5 170°; C2-C4-N5-C6 159°; C4-N5-C6-C7 -162°; C9-C10-C11-N12 -18°; C10-C11-N12-H24 -172° | 0.00 |
| 2 | C1-C2-C4-N5 -171°; C2-C4-N5-C6 -160°; C4-N5-C6-C7 -20°; C9-C10-C11-N12 -19°; C10-C11-N12-H24 -21° | 3.51 |
| 3 | C1-C2-C4-N5 -170°; C2-C4-N5-C6 -161°; C4-N5-C6-C7 -19°; C9-C10-C11-N12 19°; C10-C11-N12-H24 21° | 3.75 |
| 4 | C1-C2-C4-N5 -171°; C2-C4-N5-C6 -158°; C4-N5-C6-C7 -22°; C9-C10-C11-N12 -159°; C10-C11-N12-H24 23° | 4.80 |
| 5 | C1-C2-C4-N5 173°; C2-C4-N5-C6 161°; C4-N5-C6-C7 -161°; C9-C10-C11-N12 -156°; C10-C11-N12-H24 25° | 5.36 |